Computed acidities (gas phase, 298.15 K, from a machine-learned potential, ±0.02 eV)

C=C(C)CC(OC(F)(F)F)C(=O)O

ion formed: atom, deprotonation enthalpy (eV)
C=C(C)CC(OC(F)(F)F)C(=O)[O-]: O, 14.362
C=C(C)C[C-](OC(F)(F)F)C(=O)O: C, 15.303

C=CC(CC1CO1)C(=O)O

C=CC(CC1CO1)C(=O)[O-]: O, 14.612
C=C[C-](CC1CO1)C(=O)O: C, 15.043